Computed conformers (gas phase, atoms numbered as in the SMILES, hydrogens last, machine-learned potential, ±0.004 eV)

C=C(C#N)[C@H]1CN(C)[C@@H](OCC)C[C@@H]1OC:

conformer	shape	relative energy (eV)
1	C1-C2-C5-C6 108°; N7-C9-O10-C11 -153°; C9-O10-C11-C12 180°; C13-C14-O15-C16 80°; C2 on C5 equatorial; C8 on N7 equatorial; O10 on C9 axial; O15 on C14 equatorial	0.000
2	C1-C2-C5-C6 -16°; N7-C9-O10-C11 -151°; C9-O10-C11-C12 -178°; C13-C14-O15-C16 161°; C2 on C5 axial; C8 on N7 equatorial; O10 on C9 equatorial; O15 on C14 axial	0.119
3	C1-C2-C5-C6 -12°; N7-C9-O10-C11 -150°; C9-O10-C11-C12 -178°; C13-C14-O15-C16 74°; C2 on C5 axial; C8 on N7 equatorial; O10 on C9 equatorial; O15 on C14 axial	0.133
4	C1-C2-C5-C6 -114°; N7-C9-O10-C11 -148°; C9-O10-C11-C12 86°; C13-C14-O15-C16 -74°; C2 on C5 equatorial; C8 on N7 equatorial; O10 on C9 axial; O15 on C14 equatorial	0.135

CC(=O)O[C@H]1CC[C@H](S)C1:

conformer	shape	relative energy (eV)
1	C1-C2-O4-C5 -180°; C2-O4-C5-C6 78°; C7-C8-S9-H20 -59°	0.000
2	C1-C2-O4-C5 -180°; C2-O4-C5-C6 79°; C7-C8-S9-H20 177°	0.002
3	C1-C2-O4-C5 179°; C2-O4-C5-C6 164°; C7-C8-S9-H20 -60°	0.006
4	C1-C2-O4-C5 180°; C2-O4-C5-C6 165°; C7-C8-S9-H20 178°	0.008
5	C1-C2-O4-C5 180°; C2-O4-C5-C6 165°; C7-C8-S9-H20 64°	0.016

O/N=C\[C@]1(O)CC[C@H](O)C[C@@H]1Cl:

conformer	shape	relative energy (eV)
1	H13-O1-N2-C3 177°; N2-C3-C4-O5 -48°; C3-C4-O5-H15 47°; C7-C8-O9-H21 -84°; C3 on C4 equatorial; O5 on C4 axial; O9 on C8 axial; Cl12 on C11 axial; hydrogen bond O5-H···O1 1.93 Å	0.000
2	H13-O1-N2-C3 178°; N2-C3-C4-O5 -47°; C3-C4-O5-H15 47°; C7-C8-O9-H21 61°; C3 on C4 equatorial; O5 on C4 axial; O9 on C8 axial; Cl12 on C11 axial; hydrogen bond O5-H···O1 1.92 Å	0.096
3	H13-O1-N2-C3 -177°; N2-C3-C4-O5 50°; C3-C4-O5-H15 -50°; C7-C8-O9-H21 61°; C3 on C4 equatorial; O5 on C4 axial; O9 on C8 axial; Cl12 on C11 axial; hydrogen bond O5-H···O1 1.92 Å	0.122
4	H13-O1-N2-C3 179°; N2-C3-C4-O5 -27°; C3-C4-O5-H15 42°; C7-C8-O9-H21 60°; C3 on C4 axial; O5 on C4 equatorial; O9 on C8 equatorial; Cl12 on C11 equatorial; hydrogen bond O5-H···O1 1.88 Å	0.125

CNc1ccc(S(=O)(=O)N[C@]23CCNCC[C@H]2CC[C@H]3CO)[nH]1:

conformer	shape	relative energy (eV)
1	C1-N2-C3-C4 169°; C5-C6-S7-O8 -160°; C6-S7-N10-C11 -50°; S7-N10-C11-C12 -51°; C19-C20-C21-O22 -67°	0.000
2	C1-N2-C3-C4 163°; C5-C6-S7-O8 -155°; C6-S7-N10-C11 -53°; S7-N10-C11-C12 -50°; C19-C20-C21-O22 51°	0.000
3	C1-N2-C3-C4 -160°; C5-C6-S7-O8 38°; C6-S7-N10-C11 -55°; S7-N10-C11-C12 -52°; C19-C20-C21-O22 60°	0.003
4	C1-N2-C3-C4 -6°; C5-C6-S7-O8 22°; C6-S7-N10-C11 56°; S7-N10-C11-C12 -71°; C19-C20-C21-O22 -169°	0.038
5	C1-N2-C3-C4 5°; C5-C6-S7-O8 177°; C6-S7-N10-C11 85°; S7-N10-C11-C12 -175°; C19-C20-C21-O22 42°; hydrogen bond O22-H···N14 1.84 Å	0.110

CNc1ccc(S(=O)(=O)N[C@]23CCNCC[C@@H]2CC[C@H]3CO)[nH]1:

conformer	shape	relative energy (eV)
1	C1-N2-C3-C4 5°; C5-C6-S7-O8 -166°; C6-S7-N10-C11 -91°; S7-N10-C11-C12 -72°; C19-C20-C21-O22 59°; hydrogen bond N10-H···N14 2.06 Å	0.000
2	C1-N2-C3-C4 -159°; C5-C6-S7-O8 61°; C6-S7-N10-C11 -90°; S7-N10-C11-C12 -71°; C19-C20-C21-O22 59°; hydrogen bond N10-H···N14 2.06 Å	0.027
3	C1-N2-C3-C4 -112°; C5-C6-S7-O8 -4°; C6-S7-N10-C11 -93°; S7-N10-C11-C12 -72°; C19-C20-C21-O22 -63°; hydrogen bond N10-H···N14 2.07 Å	0.045
4	C1-N2-C3-C4 -164°; C5-C6-S7-O8 -119°; C6-S7-N10-C11 128°; S7-N10-C11-C12 178°; C19-C20-C21-O22 -171°; hydrogen bond N10-H···N14 2.00 Å; hydrogen bond N23-H···O22 2.04 Å	0.054
5	C1-N2-C3-C4 6°; C5-C6-S7-O8 168°; C6-S7-N10-C11 84°; S7-N10-C11-C12 -165°; C19-C20-C21-O22 48°; hydrogen bond N10-H···N14 2.00 Å	0.104

CNc1ccc(S(=O)(=O)N[C@]23CCNCC[C@@H]2CC[C@@H]3CO)[nH]1:

conformer	shape	relative energy (eV)
1	C1-N2-C3-C4 5°; C5-C6-S7-O8 179°; C6-S7-N10-C11 115°; S7-N10-C11-C12 -45°; C19-C20-C21-O22 -51°; hydrogen bond O22-H···O9 2.13 Å	0.000
2	C1-N2-C3-C4 146°; C5-C6-S7-O8 72°; C6-S7-N10-C11 -100°; S7-N10-C11-C12 -61°; C19-C20-C21-O22 68°; hydrogen bond N10-H···N14 2.08 Å	0.021
3	C1-N2-C3-C4 165°; C5-C6-S7-O8 -45°; C6-S7-N10-C11 87°; S7-N10-C11-C12 -43°; C19-C20-C21-O22 -45°; hydrogen bond O22-H···O9 1.94 Å	0.041
4	C1-N2-C3-C4 -151°; C5-C6-S7-O8 -128°; C6-S7-N10-C11 -57°; S7-N10-C11-C12 17°; C19-C20-C21-O22 -55°; hydrogen bond N10-H···O22 2.13 Å; hydrogen bond N23-H···O22 2.16 Å	0.087
5	C1-N2-C3-C4 163°; C5-C6-S7-O8 176°; C6-S7-N10-C11 96°; S7-N10-C11-C12 -178°; C19-C20-C21-O22 171°; hydrogen bond N10-H···N14 2.06 Å	0.129